Enthalpies of isomers of C15H13FO2 (calculated, gas phase, 298.15 K, ±3 kJ/mol)

isomer,ΔH relative to the lowest isomer listed (kJ/mol)
C=CO[C@@H](/C=C/c1ccc(F)cc1)c1ccco1,281.8
C=CO[C@@H](/C=C/c1ccco1)c1ccc(F)cc1,269.5
O=C(COc1ccccc1)Cc1ccc(F)cc1,115.4
O=C(O)[C@@H](Cc1ccccc1)c1ccc(F)cc1,0.0